**Calculated conformers (isolated molecules, atoms numbered as in the SMILES, hydrogens last, machine-learned potential, ±0.1 kcal/mol)**

CCO[C@](N)(c1cccc(S)n1)[N+](=O)[O-]:

{"conformer": "1", "shape": "C1-C2-O3-C4 178°; C2-O3-C4-N5 -50°; O3-C4-N5-H21 -156°; O3-C4-C6-C7 -17°; C9-C10-S11-H26 -178°; hydrogen bond N5-H···N12 2.17 Å", "relative_energy_kcal_per_mol": 0.00}
{"conformer": "2", "shape": "C1-C2-O3-C4 102°; C2-O3-C4-N5 -44°; O3-C4-N5-H21 84°; O3-C4-C6-C7 -13°; C9-C10-S11-H26 -177°; hydrogen bond N5-H···N12 2.19 Å", "relative_energy_kcal_per_mol": 1.78}
{"conformer": "3", "shape": "C1-C2-O3-C4 -109°; C2-O3-C4-N5 54°; O3-C4-N5-H21 72°; O3-C4-C6-C7 -18°; C9-C10-S11-H26 -178°", "relative_energy_kcal_per_mol": 1.85}
{"conformer": "4", "shape": "C1-C2-O3-C4 168°; C2-O3-C4-N5 163°; O3-C4-N5-H21 42°; O3-C4-C6-C7 89°; C9-C10-S11-H26 177°", "relative_energy_kcal_per_mol": 2.00}

CNc1onc([C@H](C)N[C@H](N)S(C)(=O)=O)c1Oc1cccc(C)c1:

{"conformer": "1", "shape": "C1-N2-C3-O4 23°; N5-C6-C7-C8 -118°; C6-C7-N9-C10 -73°; C7-N9-C10-N11 -75°; N9-C10-N11-H35 -68°", "relative_energy_kcal_per_mol": 0.00}
{"conformer": "2", "shape": "C1-N2-C3-O4 -24°; N5-C6-C7-C8 -118°; C6-C7-N9-C10 -113°; C7-N9-C10-N11 -159°; N9-C10-N11-H35 -162°", "relative_energy_kcal_per_mol": 2.26}
{"conformer": "3", "shape": "C1-N2-C3-O4 24°; N5-C6-C7-C8 -133°; C6-C7-N9-C10 60°; C7-N9-C10-N11 -114°; N9-C10-N11-H35 71°", "relative_energy_kcal_per_mol": 3.21}
{"conformer": "4", "shape": "C1-N2-C3-O4 -25°; N5-C6-C7-C8 61°; C6-C7-N9-C10 -65°; C7-N9-C10-N11 -76°; N9-C10-N11-H35 -162°", "relative_energy_kcal_per_mol": 3.31}
{"conformer": "5", "shape": "C1-N2-C3-O4 22°; N5-C6-C7-C8 -130°; C6-C7-N9-C10 63°; C7-N9-C10-N11 -112°; N9-C10-N11-H35 71°", "relative_energy_kcal_per_mol": 3.37}

CC[C@H](Cl)OC:

{"conformer": "1", "shape": "C1-C2-C3-Cl4 -174°; C2-C3-O5-C6 -170°", "relative_energy_kcal_per_mol": 0.00}
{"conformer": "2", "shape": "C1-C2-C3-Cl4 -62°; C2-C3-O5-C6 -170°", "relative_energy_kcal_per_mol": 0.07}
{"conformer": "3", "shape": "C1-C2-C3-Cl4 66°; C2-C3-O5-C6 -170°", "relative_energy_kcal_per_mol": 0.15}
{"conformer": "4", "shape": "C1-C2-C3-Cl4 -178°; C2-C3-O5-C6 56°", "relative_energy_kcal_per_mol": 1.82}
{"conformer": "5", "shape": "C1-C2-C3-Cl4 -67°; C2-C3-O5-C6 54°", "relative_energy_kcal_per_mol": 2.01}

C[C@H](c1cccc2cncnc12)c1ccc(C(F)F)c2nc[nH]c12:

{"conformer": "1", "shape": "C1-C2-C3-C4 -53°; C1-C2-C13-C14 24°; C15-C16-C17-F18 78°; hydrogen bond N23-H···N11 2.07 Å", "relative_energy_kcal_per_mol": 0.00}
{"conformer": "2", "shape": "C1-C2-C3-C4 -54°; C1-C2-C13-C14 24°; C15-C16-C17-F18 58°; hydrogen bond N23-H···N11 2.08 Å", "relative_energy_kcal_per_mol": 0.02}
{"conformer": "3", "shape": "C1-C2-C3-C4 139°; C1-C2-C13-C14 -119°; C15-C16-C17-F18 -77°; hydrogen bond N23-H···N11 1.94 Å", "relative_energy_kcal_per_mol": 2.68}
{"conformer": "4", "shape": "C1-C2-C3-C4 140°; C1-C2-C13-C14 -119°; C15-C16-C17-F18 77°; hydrogen bond N23-H···N11 1.94 Å", "relative_energy_kcal_per_mol": 2.69}

COC(=O)c1cccc2cc(Cl)[nH]c12:

{"conformer": "1", "shape": "C1-O2-C3-O4 0°; O2-C3-C5-C6 0°; hydrogen bond N13-H···O4 2.17 Å", "relative_energy_kcal_per_mol": 0.00}
{"conformer": "2", "shape": "C1-O2-C3-O4 0°; O2-C3-C5-C6 -180°", "relative_energy_kcal_per_mol": 1.95}

Cc1ccc(-c2cc(C=O)no2)cc1:

{"conformer": "1", "shape": "C4-C5-C6-C7 180°; C7-C8-C9-O10 0°", "relative_energy_kcal_per_mol": 0.00}
{"conformer": "2", "shape": "C4-C5-C6-C7 -179°; C7-C8-C9-O10 180°", "relative_energy_kcal_per_mol": 4.58}
{"conformer": "3", "shape": "C4-C5-C6-C7 178°; C7-C8-C9-O10 -178°", "relative_energy_kcal_per_mol": 4.59}